Geometry (calculated, gas phase, Å, at the energy minimum)

24
C11H10Cl2O
H 0.32 -0.86 1.56
H -1.67 -0.55 3.02
H 0.77 0.96 -1.68
H -1.19 2.12 -1.12
Cl 1.44 -3.89 -1.51
C -0.44 -0.13 1.30
C 2.15 0.95 -0.06
C -0.30 0.62 0.13
C -1.55 0.03 2.12
C -2.40 1.72 0.61
O 1.14 -0.95 -1.03
Cl -3.90 1.18 2.78
C 0.92 0.42 -0.74
H -0.60 -3.31 -2.62
C -2.52 0.97 1.76
H 3.26 -0.83 -0.00
H -3.17 2.44 0.35
C 0.18 -2.85 -2.04
C -1.29 1.54 -0.21
H 4.06 0.66 0.75
H 2.11 2.00 0.19
C 3.22 0.22 0.25
C 0.16 -1.55 -1.75
H -0.66 -0.93 -2.09

Structure: C=C[C@@H](O/C=C\Cl)c1ccc(Cl)cc1

23
C6H12N2O3
H 3.11 -0.82 2.31
H 0.33 0.58 -2.33
H -0.23 1.39 3.35
H -2.39 -0.77 -2.09
H 1.63 0.69 -0.04
H -3.04 1.64 -2.42
N -0.05 0.68 2.66
C -1.76 0.05 -2.42
H -0.78 0.35 2.04
H 0.70 -1.68 1.64
C -0.33 -0.21 -1.97
N -2.20 1.36 -1.94
O 2.72 -1.35 1.60
O 2.13 0.56 3.24
C 1.23 -0.33 0.05
C 1.19 0.20 2.55
C -0.18 -0.32 -0.48
C 1.41 -0.87 1.47
O -1.16 -0.40 0.25
H 1.84 -0.94 -0.61
H 0.04 -1.15 -2.40
H -2.43 1.29 -0.96
H -1.78 0.07 -3.51

Structure: NCCC(=O)C[C@@H](O)C(N)=O

26
C9H15OP
P -1.90 -1.01 0.02
H -2.17 -2.74 1.71
C 0.66 -0.02 -0.47
O 1.75 -0.11 -2.70
H -3.46 -2.81 0.51
C 1.24 -0.07 -1.65
H 1.16 1.06 2.56
H -0.30 1.53 0.61
H 2.50 0.66 1.46
C -0.06 -1.23 0.08
C 0.72 1.24 0.34
H 2.93 3.12 1.43
H 2.34 2.16 -0.80
C -2.15 -1.28 -1.78
C 1.62 1.28 1.60
H -1.86 -3.47 0.12
H 1.21 3.43 1.75
H -1.70 -2.22 -2.11
H 0.21 -2.14 -0.47
H 0.92 3.22 -0.73
C 1.92 2.76 1.26
C 1.49 2.47 -0.19
C -2.39 -2.67 0.64
H -3.21 -1.30 -2.00
H -1.70 -0.46 -2.33
H 0.23 -1.38 1.12

Structure: CP(C)CC(=C=O)C1CCC1

21
C7H11N3
N -3.29 0.69 -1.84
H -0.87 -1.09 -0.10
H -0.71 1.91 -0.50
H 0.66 1.41 -2.35
H 1.24 0.97 0.52
C -0.57 -0.10 0.25
H 0.03 -1.18 3.10
N 1.30 -0.87 1.43
C -2.22 0.80 -1.41
N -0.89 0.13 1.64
H -0.21 -0.06 -2.74
H -1.73 -0.36 1.92
C 0.94 -0.06 0.28
C -0.87 0.89 -0.87
H 1.10 -1.84 1.21
C 0.23 0.51 -1.92
C 1.31 -0.34 -1.16
H 1.19 -1.40 -1.39
H 0.74 0.44 2.96
H 2.32 -0.04 -1.43
C 0.30 -0.39 2.40

Structure: N#C[C@@H]1CC[C@@H]2NCN[C@@H]12

21
C7H11N3
H 1.36 0.03 -2.07
H -0.89 1.93 -0.09
H -1.60 0.89 1.83
C -0.88 0.12 1.57
C -0.21 -2.31 -1.17
N 0.10 1.94 0.17
H 0.27 -2.18 0.83
H 0.46 2.40 -1.86
C -0.09 -1.52 0.05
N 0.71 0.35 -1.37
H 1.91 -0.64 0.09
N -0.29 -2.95 -2.14
C 0.85 1.78 -1.06
H -1.85 -0.34 -0.32
H -2.11 -1.59 0.90
H -0.62 -0.42 2.48
H 1.14 0.94 1.68
H 1.89 2.06 -0.87
C 0.38 0.72 0.94
C -1.40 -0.87 0.52
C 0.88 -0.33 -0.10

Structure: N#C[C@@H]1CC[C@@H]2NCN[C@H]12

21
C7H11N3
H 0.74 -1.26 -1.47
H -0.83 2.10 0.51
C 0.47 -0.85 -0.50
H 2.32 0.26 -0.57
C -0.64 0.24 -0.63
C -0.05 1.52 0.01
H -0.93 0.41 -1.67
H 0.13 -1.72 1.30
N -0.11 -1.91 0.33
H 1.72 1.74 1.30
C -1.54 -1.74 0.19
C 1.65 -0.16 0.18
C 1.01 0.98 0.98
H -1.85 -2.20 -0.76
N 1.08 3.00 -1.84
H -2.08 -2.22 1.01
C 0.57 2.36 -1.02
H 2.22 -0.85 0.80
H 0.49 0.60 1.86
N -1.73 -0.29 0.19
H -2.64 -0.02 -0.18

Structure: N#C[C@@H]1CC[C@H]2NCN[C@@H]12